## Conformers (computed, gas phase, atoms numbered as in the SMILES, hydrogens last, from a machine-learned potential, ±0.4 kJ/mol)

### C=C[C@H](C#CC)OC(=O)Cc1ccc(C#N)cc1

conformer: shape, ΔE (kJ/mol)
1: C1-C2-C3-C4 -1°; C2-C3-O7-C8 -81°; C3-O7-C8-O9 -4°; O7-C8-C10-C11 -84°; C8-C10-C11-C12 87°, 0.00
2: C1-C2-C3-C4 -131°; C2-C3-O7-C8 -84°; C3-O7-C8-O9 -8°; O7-C8-C10-C11 -81°; C8-C10-C11-C12 -82°, 0.04
3: C1-C2-C3-C4 -2°; C2-C3-O7-C8 -83°; C3-O7-C8-O9 -2°; O7-C8-C10-C11 -89°; C8-C10-C11-C12 -88°, 0.14
4: C1-C2-C3-C4 -5°; C2-C3-O7-C8 -151°; C3-O7-C8-O9 0°; O7-C8-C10-C11 -75°; C8-C10-C11-C12 -84°, 0.97
5: C1-C2-C3-C4 -5°; C2-C3-O7-C8 -153°; C3-O7-C8-O9 0°; O7-C8-C10-C11 -81°; C8-C10-C11-C12 95°, 0.98

### O=C(N[C@@H]1CC[C@H]2CCC[C@H]21)N[C@H]1C[C@H]1NC(=O)C1CCCCC1

1: O1-C2-N3-C4 160°; C2-N3-C4-C5 -67°; O1-C2-N12-C13 -2°; C2-N12-C13-C14 57°; C14-C15-N16-C17 129°; C17 on C19 equatorial; hydrogen bond N12-H···O18 2.11 Å, 0.00
2: O1-C2-N3-C4 9°; C2-N3-C4-C5 -147°; O1-C2-N12-C13 166°; C2-N12-C13-C14 80°; C14-C15-N16-C17 135°; C17 on C19 equatorial; hydrogen bond N12-H···O18 2.29 Å, 6.12
3: O1-C2-N3-C4 11°; C2-N3-C4-C5 -145°; O1-C2-N12-C13 18°; C2-N12-C13-C14 20°; C14-C15-N16-C17 134°; C17 on C19 equatorial; hydrogen bond N12-H···O18 2.17 Å, 7.96
4: O1-C2-N3-C4 -5°; C2-N3-C4-C5 -74°; O1-C2-N12-C13 -153°; C2-N12-C13-C14 -162°; C14-C15-N16-C17 -128°; C17 on C19 equatorial, 15.37
5: O1-C2-N3-C4 13°; C2-N3-C4-C5 -77°; O1-C2-N12-C13 -175°; C2-N12-C13-C14 -141°; C14-C15-N16-C17 -61°; C17 on C19 equatorial, 17.00

### O=C(N[C@@H]1CC[C@H]2CCC[C@@H]21)N[C@H]1C[C@H]1NC(=O)C1CCCCC1

1: O1-C2-N3-C4 -5°; C2-N3-C4-C5 -162°; O1-C2-N12-C13 -161°; C2-N12-C13-C14 -161°; C14-C15-N16-C17 166°; C17 on C19 equatorial; hydrogen bond N3-H···O18 2.21 Å, 0.00
2: O1-C2-N3-C4 13°; C2-N3-C4-C5 -165°; O1-C2-N12-C13 16°; C2-N12-C13-C14 -138°; C14-C15-N16-C17 -62°; C17 on C19 equatorial; hydrogen bond N16-H···O1 2.14 Å, 2.44
3: O1-C2-N3-C4 -3°; C2-N3-C4-C5 -73°; O1-C2-N12-C13 -149°; C2-N12-C13-C14 -172°; C14-C15-N16-C17 159°; hydrogen bond N3-H···O18 2.06 Å, 20.14
4: O1-C2-N3-C4 165°; C2-N3-C4-C5 -156°; O1-C2-N12-C13 13°; C2-N12-C13-C14 -142°; C14-C15-N16-C17 -76°; C17 on C19 equatorial; hydrogen bond N16-H···O1 2.20 Å, 24.64

### C=C[C@H]1CCC[C@](N(N)CS(N)(=O)=O)(C(F)(F)N(C)C)CCN1

1: C1-C2-C3-C4 -6°; C6-C7-N8-N9 7°; C7-N8-N9-H34 89°; C7-N8-C10-S11 138°; N8-C10-S11-N12 -77°; hydrogen bond N9-H···O14 2.13 Å, 0.00
2: C1-C2-C3-C4 113°; C6-C7-N8-N9 -55°; C7-N8-N9-H34 -28°; C7-N8-C10-S11 -124°; N8-C10-S11-N12 -175°; hydrogen bond N9-H···N18 2.15 Å, 6.15
3: C1-C2-C3-C4 1°; C6-C7-N8-N9 -56°; C7-N8-N9-H34 96°; C7-N8-C10-S11 -133°; N8-C10-S11-N12 69°; hydrogen bond N9-H···N18 2.12 Å, 8.72
4: C1-C2-C3-C4 -112°; C6-C7-N8-N9 55°; C7-N8-N9-H34 -114°; C7-N8-C10-S11 143°; N8-C10-S11-N12 162°; hydrogen bond N9-H···N23 2.08 Å, 10.14
5: C1-C2-C3-C4 -8°; C6-C7-N8-N9 44°; C7-N8-N9-H34 -92°; C7-N8-C10-S11 160°; N8-C10-S11-N12 80°; hydrogen bond N9-H···N23 2.17 Å, 20.56

### C=C(C)c1cccnc1C(F)F

1: C1-C2-C4-C5 102°; N8-C9-C10-F11 131°, 0.00
2: C1-C2-C4-C5 -102°; N8-C9-C10-F11 -117°, 8.84

### Cc1ccc(/C=C/C(=O)CS(C)(=O)=O)cc1

1: C4-C5-C6-C7 9°; C6-C7-C8-O9 -168°; C7-C8-C10-S11 -92°; C8-C10-S11-C12 -58°, 0.00
2: C4-C5-C6-C7 -176°; C6-C7-C8-O9 -170°; C7-C8-C10-S11 -94°; C8-C10-S11-C12 -63°, 0.09
3: C4-C5-C6-C7 8°; C6-C7-C8-O9 8°; C7-C8-C10-S11 -81°; C8-C10-S11-C12 -62°, 0.85
4: C4-C5-C6-C7 -10°; C6-C7-C8-O9 -8°; C7-C8-C10-S11 80°; C8-C10-S11-C12 63°, 1.18
5: C4-C5-C6-C7 10°; C6-C7-C8-O9 8°; C7-C8-C10-S11 -84°; C8-C10-S11-C12 -64°, 1.20